## Enthalpies of homolysis, computed (isolated molecules, 298.15 K, some bonds left out, from a machine-learned potential, ±2 kJ/mol)

### O=C(COC(F)(F)F)c1ccccc1

| bond | radicals formed | enthalpy of homolysis (kJ/mol) |
| --- | --- | --- |
| C-C | O=[C]c1ccccc1 + [CH2]OC(F)(F)F | 336.8 |
| C-O | [CH2]C(=O)c1ccccc1 + [O]C(F)(F)F | 371.5 |
| C-O | [O]CC(=O)c1ccccc1 + F[C](F)F | 429.7 |
| C-F | O=C(CO[C](F)F)c1ccccc1 + [F] | 534.1 |
| C-C | O=[C]COC(F)(F)F + [c]1ccccc1 | 411.9 |
| C-H | O=C([CH]OC(F)(F)F)c1ccccc1 + [H] | 378.5 |
| C-H | O=C(COC(F)(F)F)c1[c]cccc1 + [H] | 467.2 |
| C-H | O=C(COC(F)(F)F)c1c[c]ccc1 + [H] | 473.4 |
| C-H | O=C(COC(F)(F)F)c1cc[c]cc1 + [H] | 472.4 |

### O=C(COc1ccccc1)C(F)(F)F

| bond | radicals formed | enthalpy of homolysis (kJ/mol) |
| --- | --- | --- |
| C-C | O=[C]C(F)(F)F + [CH2]Oc1ccccc1 | 341.8 |
| C-O | [CH2]C(=O)C(F)(F)F + [O]c1ccccc1 | 233.5 |
| C-O | [O]CC(=O)C(F)(F)F + [c]1ccccc1 | 428.5 |
| C-C | O=[C]COc1ccccc1 + F[C](F)F | 346.4 |
| C-F | O=C(COc1ccccc1)[C](F)F + [F] | 486.3 |
| C-H | O=C([CH]Oc1ccccc1)C(F)(F)F + [H] | 349.4 |
| C-H | O=C(COc1[c]cccc1)C(F)(F)F + [H] | 469.5 |
| C-H | O=C(COc1c[c]ccc1)C(F)(F)F + [H] | 472.1 |
| C-H | O=C(COc1cc[c]cc1)C(F)(F)F + [H] | 476.4 |

### O=C(COc1ccccc1)c1ccccc1

| bond | radicals formed | enthalpy of homolysis (kJ/mol) |
| --- | --- | --- |
| C-C | O=[C]c1ccccc1 + [CH2]Oc1ccccc1 | 333.6 |
| C-O | [CH2]C(=O)c1ccccc1 + [O]c1ccccc1 | 246.9 |
| C-O | [O]CC(=O)c1ccccc1 + [c]1ccccc1 | 424.9 |
| C-C | O=[C]COc1ccccc1 + [c]1ccccc1 | 412.0 |
| C-H | O=C([CH]Oc1ccccc1)c1ccccc1 + [H] | 364.3 |
| C-H | O=C(COc1[c]cccc1)c1ccccc1 + [H] | 472.4 |
| C-H | O=C(COc1c[c]ccc1)c1ccccc1 + [H] | 471.3 |
| C-H | O=C(COc1cc[c]cc1)c1ccccc1 + [H] | 475.8 |
| C-H | O=C(COc1ccccc1)c1[c]cccc1 + [H] | 469.9 |
| C-H | O=C(COc1ccccc1)c1c[c]ccc1 + [H] | 472.0 |
| C-H | O=C(COc1ccccc1)c1cc[c]cc1 + [H] | 471.8 |

### O=C(C[N+](=O)[O-])C(F)F

| bond | radicals formed | enthalpy of homolysis (kJ/mol) |
| --- | --- | --- |
| C-C | O=[C]C(F)F + [CH2][N+](=O)[O-] | 337.2 |
| C-C | O=[C]C[N+](=O)[O-] + F[CH]F | 339.4 |
| C-F | O=C([CH]F)C[N+](=O)[O-] + [F] | 445.1 |
| C-H | O=C([CH][N+](=O)[O-])C(F)F + [H] | 403.0 |
| C-H | O=C(C[N+](=O)[O-])[C](F)F + [H] | 388.8 |
| C-N | [CH2]C(=O)C(F)F + O=[N+][O-] | 199.2 |

### O=C(C[N+](=O)[O-])Oc1ccccc1

| bond | radicals formed | enthalpy of homolysis (kJ/mol) |
| --- | --- | --- |
| C-O | O=[C]C[N+](=O)[O-] + [O]c1ccccc1 | 319.0 |
| C-O | [O]C(=O)C[N+](=O)[O-] + [c]1ccccc1 | 433.4 |
| C-H | O=C([CH][N+](=O)[O-])Oc1ccccc1 + [H] | 415.5 |
| C-H | O=C(C[N+](=O)[O-])Oc1[c]cccc1 + [H] | 480.9 |
| C-H | O=C(C[N+](=O)[O-])Oc1c[c]ccc1 + [H] | 473.9 |
| C-H | O=C(C[N+](=O)[O-])Oc1cc[c]cc1 + [H] | 475.3 |
| C-N | [CH2]C(=O)Oc1ccccc1 + O=[N+][O-] | 215.5 |

### O=C(C[SiH3])CCl

| bond | radicals formed | enthalpy of homolysis (kJ/mol) |
| --- | --- | --- |
| C-C | O=[C]CCl + [CH2][SiH3] | 346.8 |
| C-Si | [CH2]C(=O)CCl + [SiH3] | 340.2 |
| C-C | O=[C]C[SiH3] + [CH2]Cl | 332.1 |
| C-Cl | [CH2]C(=O)C[SiH3] + [Cl] | 318.5 |
| C-H | O=C([CH][SiH3])CCl + [H] | 393.0 |
| Si-H | O=C(C[SiH2])CCl + [H] | 384.5 |
| C-H | O=C([CH]Cl)C[SiH3] + [H] | 373.4 |

### O=C(C[SiH3])[N+](=O)[O-]

| bond | radicals formed | enthalpy of homolysis (kJ/mol) |
| --- | --- | --- |
| C-Si | [CH2]C(=O)[N+](=O)[O-] + [SiH3] | 344.6 |
| C-H | O=C([CH][SiH3])[N+](=O)[O-] + [H] | 398.0 |
| Si-H | O=C(C[SiH2])[N+](=O)[O-] + [H] | 386.2 |
| C-N | O=[C]C[SiH3] + O=[N+][O-] | 214.5 |

### O=C(Cc1ccccc1)CC1CC1

| bond | radicals formed | enthalpy of homolysis (kJ/mol) |
| --- | --- | --- |
| C-C | O=[C]CC1CC1 + [CH2]c1ccccc1 | 300.7 |
| C-C | [CH2]C(=O)CC1CC1 + [c]1ccccc1 | 408.3 |
| C-C | O=[C]Cc1ccccc1 + [CH2]C1CC1 | 342.1 |
| C-C | [CH2]C(=O)Cc1ccccc1 + [CH]1CC1 | 389.8 |
| C-H | O=C([CH]c1ccccc1)CC1CC1 + [H] | 354.3 |
| C-H | O=C(Cc1[c]cccc1)CC1CC1 + [H] | 471.1 |
| C-H | O=C(Cc1c[c]ccc1)CC1CC1 + [H] | 471.3 |
| C-H | O=C(Cc1cc[c]cc1)CC1CC1 + [H] | 472.7 |
| C-H | O=C([CH]C1CC1)Cc1ccccc1 + [H] | 369.1 |
| C-H | O=C(C[C]1CC1)Cc1ccccc1 + [H] | 447.3 |
| C-H | O=C(Cc1ccccc1)CC1[CH]C1 + [H] | 454.0 |